**Computed conformers (gas phase, atoms numbered as in the SMILES, hydrogens last, ±0.4 kJ/mol)**

C[S@@](=O)[C@H]1C=C[C@H](C(N)=O)C=C1

conformer: shape | relative energy (kJ/mol)
1: C1-S2-C4-C5 -59°; C6-C7-C8-N9 -26°; C7-C8-N9-H20 -173° | 0.0
2: C1-S2-C4-C5 64°; C6-C7-C8-N9 -99°; C7-C8-N9-H20 4° | 5.6
3: C1-S2-C4-C5 -60°; C6-C7-C8-N9 69°; C7-C8-N9-H20 4° | 9.2
4: C1-S2-C4-C5 178°; C6-C7-C8-N9 -93°; C7-C8-N9-H20 8° | 10.5

C[S@@](=O)[C@H]1C=C[C@@H](CCO)C=C1

1: C1-S2-C4-C5 178°; C6-C7-C8-C9 63°; C7-C8-C9-O10 69°; C8-C9-O10-H24 -107°; hydrogen bond O10-H···O3 1.86 Å | 0.0
2: C1-S2-C4-C5 -56°; C6-C7-C8-C9 64°; C7-C8-C9-O10 74°; C8-C9-O10-H24 -55° | 15.1
3: C1-S2-C4-C5 -59°; C6-C7-C8-C9 -176°; C7-C8-C9-O10 56°; C8-C9-O10-H24 177° | 15.3
4: C1-S2-C4-C5 -59°; C6-C7-C8-C9 -173°; C7-C8-C9-O10 56°; C8-C9-O10-H24 67° | 16.9
5: C1-S2-C4-C5 -59°; C6-C7-C8-C9 63°; C7-C8-C9-O10 180°; C8-C9-O10-H24 177° | 17.6

C[S@@](=O)[C@H]1C=C[C@H](CCO)C=C1

1: C1-S2-C4-C5 -59°; C6-C7-C8-C9 176°; C7-C8-C9-O10 -56°; C8-C9-O10-H24 -177° | 0.0
2: C1-S2-C4-C5 -58°; C6-C7-C8-C9 173°; C7-C8-C9-O10 -57°; C8-C9-O10-H24 -67° | 1.6
3: C1-S2-C4-C5 -58°; C6-C7-C8-C9 -62°; C7-C8-C9-O10 177°; C8-C9-O10-H24 65° | 3.4
4: C1-S2-C4-C5 -58°; C6-C7-C8-C9 62°; C7-C8-C9-O10 62°; C8-C9-O10-H24 -78° | 4.4
5: C1-S2-C4-C5 -58°; C6-C7-C8-C9 172°; C7-C8-C9-O10 -173°; C8-C9-O10-H24 -65° | 5.3